# Torsional profiles (computed, isolated molecules, the rest relaxed at each angle, atoms numbered as in the SMILES, hydrogens last, ±0.4 kJ/mol)

## CCC1C=CC=C1

C1-C2-C3-C4 angle (degrees)	relative energy (kJ/mol)
0	20.4
15	16.3
30	8.5
45	2.6
60	0.3
75	0.9
90	6.1
105	12.8
120	16.1
135	13.4
150	7.3
165	1.7
180	0.0
195	1.7
210	7.3
225	13.4
240	16.1
255	12.8
270	6.1
285	0.9
300	0.3
315	2.6
330	8.5
345	16.3

## Nc1ccc([C@@H]2C=N2)cc1

C4-C5-C6-C7 angle (degrees)	relative energy (kJ/mol)
0	1.7
15	0.4
30	0.4
45	1.5
60	3.7
75	6.7
90	9.7
105	11.4
120	11.4
135	9.6
150	6.6
165	3.5
180	1.2
195	0.0
210	0.0
225	1.2
240	3.5
255	6.7
270	9.8
285	11.6
300	11.6
315	9.8
330	7.0
345	4.0

## S=C=NCc1cccs1

C2-N3-C4-C5 angle (degrees)	relative energy (kJ/mol)
0	0.0
15	0.0
30	0.1
45	0.3
60	0.7
75	1.3
90	2.0
105	2.7
120	3.2
135	3.6
150	3.9
165	4.0
180	4.1
195	4.0
210	3.9
225	3.6
240	3.2
255	2.7
270	2.0
285	1.3
300	0.7
315	0.3
330	0.1
345	0.0

## CC(=O)C(=O)C[SiH3]

C1-C2-C4-O5 angle (degrees)	relative energy (kJ/mol)
0	0.0
15	0.8
30	2.9
45	6.3
60	9.8
75	14.7
90	19.6
105	23.6
120	26.2
135	26.8
150	27.2
165	27.8
180	28.4
195	27.8
210	27.2
225	26.8
240	26.2
255	23.6
270	19.6
285	14.7
300	9.8
315	6.3
330	2.9
345	0.8

## C#CCCC#CC(C)=O

C2-C3-C4-C5 angle (degrees)	relative energy (kJ/mol)
0	22.0
15	19.4
30	13.2
45	7.0
60	3.5
75	4.2
90	8.2
105	12.9
120	14.8
135	12.3
150	6.8
165	1.9
180	0.0
195	1.9
210	6.8
225	12.3
240	14.8
255	12.9
270	8.2
285	4.2
300	3.5
315	7.0
330	13.2
345	19.4

## CS(=O)(=O)c1c[nH]c2ccccc12

C1-S2-C5-C6 angle (degrees)	relative energy (kJ/mol)
0	19.9
15	19.4
30	18.1
45	15.3
60	10.4
75	4.9
90	1.0
105	0.0
120	2.1
135	7.6
150	16.0
165	23.5
180	27.0
195	23.5
210	16.0
225	7.6
240	2.1
255	0.0
270	1.0
285	4.9
300	10.4
315	15.3
330	18.1
345	19.4